## Geometry, computed (isolated molecules, Å, at the energy minimum)

16
C5H9ClO
H -0.235 2.426 1.254
C -0.128 0.505 0.294
H -1.721 -0.273 -0.949
H -2.212 0.256 0.663
C 0.841 -1.147 -1.373
H 1.206 1.473 1.671
C -1.551 0.471 -0.176
Cl -0.677 0.866 2.939
H 0.739 -2.716 -0.232
O 1.280 -2.442 -0.976
H 1.536 -0.838 -2.153
H -1.840 1.446 -0.573
H -0.153 -1.194 -1.818
C 0.147 1.425 1.440
H 1.874 -0.075 0.220
C 0.893 -0.184 -0.232

Structure: C/C(=C\CO)CCl

20
C6H10O3S
H -1.173 1.400 -0.657
H 0.268 2.337 -0.212
C -0.277 1.410 -0.039
C 1.075 0.404 -1.807
H -0.105 -2.941 -0.358
H 1.466 -2.227 0.085
H 1.642 0.704 -3.981
H -2.880 0.560 1.022
C 0.651 0.240 -0.399
O 0.323 0.938 2.520
C 0.588 -2.127 -0.550
H 0.891 -2.144 -1.598
O 1.798 0.229 0.383
O -0.120 -0.929 -0.249
H -1.668 -0.712 1.391
C 1.366 0.566 -2.965
H -2.460 0.206 2.717
H 1.502 0.359 1.305
S -0.801 1.486 1.698
C -2.087 0.240 1.696

Structure: C#C[C@@](O)(C[S@@](C)=O)OC

20
C6H10O3S
H 1.958 0.581 -2.977
H -1.826 -1.757 1.783
H -0.482 -1.408 2.897
H 1.648 0.365 -0.289
H -1.830 0.124 -0.357
C 0.213 0.866 1.910
O -1.598 0.421 0.542
H 0.385 1.556 -0.742
H 0.684 0.057 -4.108
C 0.884 0.522 -3.146
O -1.335 -0.386 -2.061
C -0.253 0.115 0.725
C 0.589 0.516 -0.491
H -0.478 -2.909 1.943
H 1.010 2.015 3.693
O -0.024 -1.264 0.878
C 0.646 1.475 2.854
S 0.144 -0.532 -1.898
H 0.419 1.504 -3.098
C -0.755 -1.861 1.943

Structure: C#C[C@@](O)(C[S@](C)=O)OC

14
C8H5Br
C -0.938 -0.302 1.551
C -0.467 1.671 0.282
H -1.618 1.671 2.092
H 0.712 1.414 -1.496
H -1.400 -0.780 2.403
H -0.124 -2.130 0.765
Br -0.633 3.536 0.042
C 0.251 0.933 -0.646
H 2.282 -2.465 -2.914
C 0.375 -0.449 -0.468
C 1.735 -1.884 -2.214
C -1.066 1.073 1.383
C 1.114 -1.225 -1.415
C -0.224 -1.063 0.636

Structure: C#Cc1cccc(Br)c1